Conformers, computed (gas phase, atoms numbered as in the SMILES, hydrogens last, ±0.004 eV)

C/N=C/CC(C)C

| conformer | shape | ΔE (eV) |
| --- | --- | --- |
| 1 | N2-C3-C4-C5 119°; C3-C4-C5-C6 173° | 0.000 |
| 2 | N2-C3-C4-C5 -9°; C3-C4-C5-C6 -70° | 0.011 |
| 3 | N2-C3-C4-C5 -111°; C3-C4-C5-C6 -63° | 0.128 |
| 4 | N2-C3-C4-C5 1°; C3-C4-C5-C6 63° | 0.171 |

C/N=C\CC(C)C

| conformer | shape | ΔE (eV) |
| --- | --- | --- |
| 1 | N2-C3-C4-C5 115°; C3-C4-C5-C6 170° | 0.000 |
| 2 | N2-C3-C4-C5 82°; C3-C4-C5-C6 -176° | 0.010 |
| 3 | N2-C3-C4-C5 91°; C3-C4-C5-C6 61° | 0.029 |
| 4 | N2-C3-C4-C5 111°; C3-C4-C5-C6 60° | 0.043 |

C=C[C@H](C[C@H](C=C)N(C)C)N(C)C

| conformer | shape | ΔE (eV) |
| --- | --- | --- |
| 1 | C1-C2-C3-C4 -122°; C2-C3-C4-C5 -179°; C3-C4-C5-C6 -67°; C4-C5-C6-C7 119°; C4-C5-N8-C9 67° | 0.000 |
| 2 | C1-C2-C3-C4 -107°; C2-C3-C4-C5 58°; C3-C4-C5-C6 180°; C4-C5-C6-C7 124°; C4-C5-N8-C9 67° | 0.008 |
| 3 | C1-C2-C3-C4 -104°; C2-C3-C4-C5 -75°; C3-C4-C5-C6 -166°; C4-C5-C6-C7 127°; C4-C5-N8-C9 -163° | 0.051 |
| 4 | C1-C2-C3-C4 139°; C2-C3-C4-C5 67°; C3-C4-C5-C6 176°; C4-C5-C6-C7 122°; C4-C5-N8-C9 -169° | 0.067 |
| 5 | C1-C2-C3-C4 1°; C2-C3-C4-C5 80°; C3-C4-C5-C6 -171°; C4-C5-C6-C7 -4°; C4-C5-N8-C9 -159° | 0.077 |

N#C/C=C/[C@@H]1C[C@H]1c1ccc(C#N)cc1

| conformer | shape | ΔE (eV) |
| --- | --- | --- |
| 1 | C3-C4-C5-C6 -147°; C6-C7-C8-C9 -48° | 0.000 |
| 2 | C3-C4-C5-C6 -13°; C6-C7-C8-C9 31° | 0.013 |
| 3 | C3-C4-C5-C6 -11°; C6-C7-C8-C9 -50° | 0.069 |

CC(C)c1cnc(C#N)cn1

| conformer | shape | ΔE (eV) |
| --- | --- | --- |
| 1 | C1-C2-C4-C5 -118° | 0.000 |
| 2 | C1-C2-C4-C5 -62° | 0.040 |

C=C[C@@H](F)OC(=O)Cc1ccc(OC)cc1

| conformer | shape | ΔE (eV) |
| --- | --- | --- |
| 1 | C1-C2-C3-F4 -134°; C2-C3-O5-C6 149°; C3-O5-C6-O7 0°; O5-C6-C8-C9 67°; C6-C8-C9-C10 79° | 0.000 |
| 2 | C1-C2-C3-F4 118°; C2-C3-O5-C6 157°; C3-O5-C6-O7 -1°; O5-C6-C8-C9 85°; C6-C8-C9-C10 81° | 0.006 |
| 3 | C1-C2-C3-F4 6°; C2-C3-O5-C6 155°; C3-O5-C6-O7 0°; O5-C6-C8-C9 76°; C6-C8-C9-C10 83° | 0.010 |
| 4 | C1-C2-C3-F4 5°; C2-C3-O5-C6 154°; C3-O5-C6-O7 -1°; O5-C6-C8-C9 76°; C6-C8-C9-C10 -99° | 0.013 |
| 5 | C1-C2-C3-F4 6°; C2-C3-O5-C6 156°; C3-O5-C6-O7 1°; O5-C6-C8-C9 81°; C6-C8-C9-C10 80° | 0.013 |